Conformers, calculated (gas phase, atoms numbered as in the SMILES, hydrogens last, ±0.1 kcal/mol)

CC(C)COC(=O)[C@H](N)c1ccccc1:

conformer: shape | ΔE (kcal/mol)
1: C1-C2-C4-O5 180°; C2-C4-O5-C6 81°; C4-O5-C6-O7 7°; O5-C6-C8-N9 -164°; C6-C8-N9-H26 -65° | 0.00
2: C1-C2-C4-O5 63°; C2-C4-O5-C6 172°; C4-O5-C6-O7 4°; O5-C6-C8-N9 -156°; C6-C8-N9-H26 -153° | 0.45
3: C1-C2-C4-O5 64°; C2-C4-O5-C6 174°; C4-O5-C6-O7 4°; O5-C6-C8-N9 -155°; C6-C8-N9-H26 -36° | 0.48
4: C1-C2-C4-O5 -61°; C2-C4-O5-C6 -85°; C4-O5-C6-O7 2°; O5-C6-C8-N9 -152°; C6-C8-N9-H26 -157° | 0.49
5: C1-C2-C4-O5 -62°; C2-C4-O5-C6 165°; C4-O5-C6-O7 4°; O5-C6-C8-N9 168°; C6-C8-N9-H26 36° | 0.64

N#CCCO[C@H](CBr)Oc1nnnn1[C@H](C=O)NO:

1: C2-C3-C4-O5 62°; C3-C4-O5-C6 -130°; C4-O5-C6-C7 -155°; O5-C6-C7-Br8 69°; O5-C6-O9-C10 -94° | 0.00
2: C2-C3-C4-O5 68°; C3-C4-O5-C6 -166°; C4-O5-C6-C7 -171°; O5-C6-C7-Br8 176°; O5-C6-O9-C10 -111°; hydrogen bond O19-H···N1 2.21 Å | 0.56
3: C2-C3-C4-O5 75°; C3-C4-O5-C6 -144°; C4-O5-C6-C7 -166°; O5-C6-C7-Br8 71°; O5-C6-O9-C10 -158°; hydrogen bond O19-H···N1 2.02 Å | 1.30
4: C2-C3-C4-O5 -65°; C3-C4-O5-C6 166°; C4-O5-C6-C7 -171°; O5-C6-C7-Br8 -62°; O5-C6-O9-C10 -167°; hydrogen bond N18-H···O17 2.20 Å | 4.03
5: C2-C3-C4-O5 -64°; C3-C4-O5-C6 167°; C4-O5-C6-C7 -169°; O5-C6-C7-Br8 176°; O5-C6-O9-C10 -107° | 4.40

N#CCCO[C@H](CBr)Oc1nnnn1[C@@H](C=O)NO:

1: C2-C3-C4-O5 -60°; C3-C4-O5-C6 -67°; C4-O5-C6-C7 -147°; O5-C6-C7-Br8 70°; O5-C6-O9-C10 -157° | 0.00
2: C2-C3-C4-O5 -178°; C3-C4-O5-C6 -180°; C4-O5-C6-C7 -172°; O5-C6-C7-Br8 -64°; O5-C6-O9-C10 -161° | 1.16
3: C2-C3-C4-O5 81°; C3-C4-O5-C6 -78°; C4-O5-C6-C7 -153°; O5-C6-C7-Br8 70°; O5-C6-O9-C10 -164° | 2.05
4: C2-C3-C4-O5 -69°; C3-C4-O5-C6 140°; C4-O5-C6-C7 50°; O5-C6-C7-Br8 55°; O5-C6-O9-C10 -88°; hydrogen bond N18-H···N1 2.12 Å | 2.44
5: C2-C3-C4-O5 -64°; C3-C4-O5-C6 164°; C4-O5-C6-C7 -166°; O5-C6-C7-Br8 176°; O5-C6-O9-C10 -103° | 3.37

COC(=O)[C@H]1CC[C@H]1c1ccc([N+](=O)[O-])cc1:

1: C1-O2-C3-O4 -3°; O2-C3-C5-C6 157°; C7-C8-C9-C10 162°; C11-C12-N13-O14 -1° | 0.00
2: C1-O2-C3-O4 3°; O2-C3-C5-C6 -38°; C7-C8-C9-C10 155°; C11-C12-N13-O14 180° | 0.70
3: C1-O2-C3-O4 3°; O2-C3-C5-C6 -13°; C7-C8-C9-C10 -174°; C11-C12-N13-O14 1° | 1.28

ClC[C@H]1C=CCOO1:

conformer: shape; ΔE (kcal/mol)
1: Cl1-C2-C3-C4 63°; 0.00
2: Cl1-C2-C3-C4 169°; 0.58
3: Cl1-C2-C3-C4 69°; 0.68
4: Cl1-C2-C3-C4 -53°; 1.51
5: Cl1-C2-C3-C4 173°; 1.60

CC(C)O[N+](=O)[O-]:

conformer: shape | ΔE (kcal/mol)
1: C1-C2-O4-N5 -77°; C2-O4-N5-O6 -5° | 0.00
2: C1-C2-O4-N5 -66°; C2-O4-N5-O6 180° | 2.79